Computed binding of pairs of molecules (isolated molecules, best geometry found, against the relaxed molecules far apart, machine-learned potential, ±0.4 kJ/mol):

{"pair": "ethane (CC) with fluorine (FF)", "binding_energy_kj_per_mol": 3, "closest_contact": "H···F 2.73 Å"}
{"pair": "CC/C=C/Br with methanethiol (CS)", "binding_energy_kj_per_mol": 15, "closest_contact": "C···H 2.89 Å"}
{"pair": "FC(F)CCBr with formaldehyde (C=O)", "binding_energy_kj_per_mol": 17, "closest_contact": "F···H 2.54 Å"}